Electron affinities of radicals, computed (gas phase, 298.15 K, ±0.6 kcal/mol)

| radical | anion | electron affinity (kcal/mol) |
| --- | --- | --- |
| [NH]c1ccccn1 | [NH-]c1ccccn1 | 46.0 |
| C1=CC(C=NC2CCCc3scnc32)=C[N]1 | C(=NC1CCCc2scnc21)c1cc[n-]c1 | 60.2 |
| [O]B(O)N=CC=Cc1ccc(C(F)(F)F)cc1 | [O-]B(O)N=CC=Cc1ccc(C(F)(F)F)cc1 | 75.8 |